Computed bonds broken and formed (gas phase, 298.15 K, bond dissociation enthalpies in kcal/mol, ±0.5 kcal/mol)

NC1CC(F)CO1 + hydrogen ([H][H]) -> ammonia (N) + FC1CCOC1; broken N-C in NC1CC(F)CO1 88.9, H-H in hydrogen ([H][H]) 104.1; formed N-H in ammonia (N) 107.2, C-H in FC1CCOC1 94.6; ΔH 193.0 - 201.8 = -8.8 kcal/mol

C#CC(=O)C=CC=C + ammonia (N) -> C=CN + C#CC(=O)C=C; broken C-C in C#CC(=O)C=CC=C 117.9, N-H in ammonia (N) 107.2; formed C-N in C=CN 102.1, C-H in C#CC(=O)C=C 111.8; ΔH 225.1 - 213.9 = 11.2 kcal/mol

[N-]=[N+]=CCCCO + hydrogen fluoride (F) -> OCF + CCC=[N+]=[N-]; broken C-C in [N-]=[N+]=CCCCO 87.6, F-H in hydrogen fluoride (F) 136.3; formed C-F in OCF 116.6, C-H in CCC=[N+]=[N-] 101.7; ΔH 223.9 - 218.3 = 5.6 kcal/mol

CCc1ccnnn1 + hydrogen fluoride (F) -> CCF + c1cnnnc1; broken C-C in CCc1ccnnn1 100.2, F-H in hydrogen fluoride (F) 136.3; formed C-F in CCF 113.1, C-H in c1cnnnc1 107.3; ΔH 236.5 - 220.4 = 16.1 kcal/mol